Acidities, calculated (gas phase, 298.15 K, ±0.02 eV):

**CSc1ccc(F)[nH]1**

ion formed: atom, deprotonation enthalpy (eV)
CSc1ccc(F)[n-]1: N, 14.826

**CSc1ccc(N)[nH]1**

CSc1ccc(N)[n-]1: N, 15.174
CSc1ccc([NH-])[nH]1: N, 15.779

**Cc1ccc(N)[nH]1**

Cc1ccc(N)[n-]1: N, 15.520
Cc1ccc([NH-])[nH]1: N, 16.100